Computed conformers (gas phase, atoms numbered as in the SMILES, hydrogens last, from a machine-learned potential, ±0.1 kcal/mol)

**CCCC(=S)c1ccc(F)cc1**

| conformer | shape | energy above the lowest (kcal/mol) |
| --- | --- | --- |
| 1 | C1-C2-C3-C4 -177°; C2-C3-C4-S5 -98°; C3-C4-C6-C7 2° | 0.00 |
| 2 | C1-C2-C3-C4 -59°; C2-C3-C4-S5 113°; C3-C4-C6-C7 -22° | 0.16 |
| 3 | C1-C2-C3-C4 61°; C2-C3-C4-S5 72°; C3-C4-C6-C7 150° | 1.15 |

**O=C(O)CC(=O)NCc1ccccc1**

| conformer | shape | energy above the lowest (kcal/mol) |
| --- | --- | --- |
| 1 | O1-C2-O3-H15 1°; O1-C2-C4-C5 32°; C2-C4-C5-O6 156°; C4-C5-N7-C8 178°; C5-N7-C8-C9 -93°; hydrogen bond N7-H···O1 1.97 Å | 0.00 |
| 2 | O1-C2-O3-H15 1°; O1-C2-C4-C5 26°; C2-C4-C5-O6 159°; C4-C5-N7-C8 178°; C5-N7-C8-C9 -88°; hydrogen bond N7-H···O1 1.96 Å | 0.01 |
| 3 | O1-C2-O3-H15 175°; O1-C2-C4-C5 -153°; C2-C4-C5-O6 -37°; C4-C5-N7-C8 177°; C5-N7-C8-C9 154°; hydrogen bond O3-H···O6 1.72 Å | 0.29 |
| 4 | O1-C2-O3-H15 174°; O1-C2-C4-C5 -153°; C2-C4-C5-O6 -36°; C4-C5-N7-C8 178°; C5-N7-C8-C9 -170°; hydrogen bond O3-H···O6 1.72 Å | 0.32 |
| 5 | O1-C2-O3-H15 1°; O1-C2-C4-C5 16°; C2-C4-C5-O6 166°; C4-C5-N7-C8 -179°; C5-N7-C8-C9 -171°; hydrogen bond N7-H···O1 1.97 Å | 0.93 |

**CC[C@@H](F)c1ccco1**

| conformer | shape | energy above the lowest (kcal/mol) |
| --- | --- | --- |
| 1 | C1-C2-C3-F4 176°; C2-C3-C5-C6 130° | 0.00 |
| 2 | C1-C2-C3-F4 60°; C2-C3-C5-C6 132° | 0.26 |
| 3 | C1-C2-C3-F4 -62°; C2-C3-C5-C6 -120° | 0.70 |

**CS[C@@]1(CO)C[C@@](CN2CCNC2)(P(C)C)CC[C@@H]1S(N)(=O)=O**

| conformer | shape | energy above the lowest (kcal/mol) |
| --- | --- | --- |
| 1 | C1-S2-C3-C4 -46°; S2-C3-C4-O5 -39°; C3-C4-O5-H29 -79°; C6-C7-C8-N9 150°; C7-C8-N9-C10 -168°; S2 on C3 equatorial; C4 on C3 axial; C8 on C7 axial; P14 on C7 equatorial; S20 on C19 equatorial; hydrogen bond O5-H···O23 1.86 Å | 0.00 |
| 2 | C1-S2-C3-C4 -73°; S2-C3-C4-O5 -38°; C3-C4-O5-H29 59°; C6-C7-C8-N9 40°; C7-C8-N9-C10 -159°; S2 on C3 equatorial; C4 on C3 axial; C8 on C7 axial; P14 on C7 equatorial; S20 on C19 equatorial; hydrogen bond N21-H···O5 2.10 Å | 2.07 |
| 3 | C1-S2-C3-C4 -42°; S2-C3-C4-O5 -47°; C3-C4-O5-H29 -100°; C6-C7-C8-N9 -66°; C7-C8-N9-C10 131°; hydrogen bond O5-H···O22 2.00 Å; hydrogen bond N21-H···O5 2.13 Å | 2.41 |
| 4 | C1-S2-C3-C4 177°; S2-C3-C4-O5 -39°; C3-C4-O5-H29 -71°; C6-C7-C8-N9 37°; C7-C8-N9-C10 -160°; S2 on C3 equatorial; C4 on C3 axial; C8 on C7 axial; P14 on C7 equatorial; S20 on C19 equatorial; hydrogen bond O5-H···O22 1.94 Å | 3.75 |
| 5 | C1-S2-C3-C4 34°; S2-C3-C4-O5 64°; C3-C4-O5-H29 -46°; C6-C7-C8-N9 -93°; C7-C8-N9-C10 -89°; S2 on C3 equatorial; C4 on C3 axial; C8 on C7 axial; P14 on C7 equatorial; S20 on C19 equatorial | 4.67 |

**CS[C@@]1(CO)C[C@](CN2CCNC2)(P(C)C)CC[C@@H]1S(N)(=O)=O**

| conformer | shape | energy above the lowest (kcal/mol) |
| --- | --- | --- |
| 1 | C1-S2-C3-C4 176°; S2-C3-C4-O5 -55°; C3-C4-O5-H29 -90°; C6-C7-C8-N9 -73°; C7-C8-N9-C10 -165°; S2 on C3 equatorial; C4 on C3 axial; C8 on C7 equatorial; P14 on C7 axial; S20 on C19 equatorial; hydrogen bond O5-H···O22 1.93 Å; hydrogen bond N21-H···O5 2.24 Å | 0.00 |
| 2 | C1-S2-C3-C4 -45°; S2-C3-C4-O5 -52°; C3-C4-O5-H29 -83°; C6-C7-C8-N9 -167°; C7-C8-N9-C10 142°; S2 on C3 axial; C4 on C3 equatorial; C8 on C7 axial; P14 on C7 equatorial; S20 on C19 axial; hydrogen bond O5-H···O23 2.00 Å | 1.71 |
| 3 | C1-S2-C3-C4 64°; S2-C3-C4-O5 -60°; C3-C4-O5-H29 -81°; C6-C7-C8-N9 -69°; C7-C8-N9-C10 81°; hydrogen bond O5-H···O23 1.89 Å | 3.13 |
| 4 | C1-S2-C3-C4 -46°; S2-C3-C4-O5 -177°; C3-C4-O5-H29 -10°; C6-C7-C8-N9 -71°; C7-C8-N9-C10 -133°; S2 on C3 axial; C4 on C3 equatorial; C8 on C7 axial; P14 on C7 equatorial; S20 on C19 axial; hydrogen bond O5-H···O23 1.96 Å; hydrogen bond N21-H···O5 2.00 Å | 3.92 |
| 5 | C1-S2-C3-C4 72°; S2-C3-C4-O5 180°; C3-C4-O5-H29 -173°; C6-C7-C8-N9 -52°; C7-C8-N9-C10 150°; hydrogen bond N21-H···O5 1.99 Å | 4.00 |

**CS[C@@]1(CO)C[C@](CN2CCNC2)(P(C)C)CC[C@H]1S(N)(=O)=O**

| conformer | shape | energy above the lowest (kcal/mol) |
| --- | --- | --- |
| 1 | C1-S2-C3-C4 -60°; S2-C3-C4-O5 -162°; C3-C4-O5-H29 90°; C6-C7-C8-N9 -59°; C7-C8-N9-C10 150°; S2 on C3 axial; C4 on C3 equatorial; C8 on C7 axial; P14 on C7 equatorial; S20 on C19 equatorial; hydrogen bond O5-H···O22 2.15 Å | 0.00 |
| 2 | C1-S2-C3-C4 42°; S2-C3-C4-O5 -174°; C3-C4-O5-H29 92°; C6-C7-C8-N9 -178°; C7-C8-N9-C10 103°; S2 on C3 axial; C4 on C3 equatorial; C8 on C7 axial; P14 on C7 equatorial; S20 on C19 equatorial; hydrogen bond O5-H···O22 2.17 Å | 0.29 |
| 3 | C1-S2-C3-C4 -53°; S2-C3-C4-O5 -169°; C3-C4-O5-H29 86°; C6-C7-C8-N9 -172°; C7-C8-N9-C10 -79°; hydrogen bond O5-H···O22 2.05 Å | 2.19 |
| 4 | C1-S2-C3-C4 46°; S2-C3-C4-O5 -179°; C3-C4-O5-H29 -91°; C6-C7-C8-N9 -63°; C7-C8-N9-C10 -103°; S2 on C3 axial; C4 on C3 equatorial; C8 on C7 axial; P14 on C7 equatorial; S20 on C19 equatorial | 2.88 |
| 5 | C1-S2-C3-C4 48°; S2-C3-C4-O5 -80°; C3-C4-O5-H29 -160°; C6-C7-C8-N9 -172°; C7-C8-N9-C10 -79°; S2 on C3 equatorial; C4 on C3 axial; C8 on C7 equatorial; P14 on C7 axial; S20 on C19 axial | 3.28 |